Molecules in contact, computed (gas phase, best geometry found, against the relaxed molecules far apart, ±0.1 kcal/mol):

pair: binding energy (kcal/mol)
OCC[C@@H](O)S with hydrogen bromide (Br): 6.8
C#CCCC#N with acetaldehyde (CC=O): 5.9
O=COCCS with ethane (CC): 1.1
C[SiH2]P(C)C with bromomethane (CBr): 3.6
NCC[C@@H](F)S with tetrahydrofuran (C1CCOC1): 4.9
chloride ([Cl-]) with N-methylacetamide (CNC(C)=O): 23.8
O=[N+]([O-])/C=C/P with acetaldehyde (CC=O): 5.6
Br[C@@H]1CCCO1 with ethanol (CCO): 5.8
O/C=C/CCO with fluorobenzene (Fc1ccccc1): 4.8
N=CF with ethylene oxide (C1CO1): 6.3
C=CCOC=O with ethylene oxide (C1CO1): 4.0
formate (O=C[O-]) with 2-pyridone (O=c1cccc[nH]1): 28.5